# Calculated reaction enthalpies from bond strengths (isolated molecules, 298.15 K, bond dissociation enthalpies in kJ/mol, from a machine-learned potential, ±2 kJ/mol)

CC(=O)NC1CCCC1F + ammonia (N) → acetamide (CC(N)=O) + NC1CCCC1F; broken C-N in CC(=O)NC1CCCC1F 408, N-H in ammonia (N) 449; formed C-N in acetamide (CC(N)=O) 410, N-H in NC1CCCC1F 421; ΔH 857 - 831 = 26 kJ/mol